**Deprotonation enthalpies of C#CC1CC1=O (calculated, gas phase, 298.15 K, ±1.8 kJ/mol)**

ion formed: atom; deprotonation enthalpy (kJ/mol)
C#C[C-]1CC1=O: C; 1468.8
C#CC1[CH-]C1=O: C; 1489.8
[C-]#CC1CC1=O: C; 1554.0